Conformers of CP(C)[C@@H]1CCc2nncnc2[C@H]1C#N (calculated, isolated molecules, atoms numbered as in the SMILES, hydrogens last, from a machine-learned potential, ±0.1 kcal/mol)

| conformer | shape | relative energy (kcal/mol) |
| --- | --- | --- |
| 1 | C1-P2-C4-C5 -165° | 0.00 |
| 2 | C1-P2-C4-C5 96° | 0.99 |
| 3 | C1-P2-C4-C5 -70° | 1.12 |
| 4 | C1-P2-C4-C5 66° | 2.05 |
| 5 | C1-P2-C4-C5 37° | 2.35 |